# Computed bond strengths (isolated molecules, 298.15 K, ±0.02 eV)

## C1=CC2CC2C=C1

bond: radicals formed | bond dissociation enthalpy (eV)
C-H: [C]1=CC2CC2C=C1 + hydrogen atom, [H] | 4.850
C-H: [C]1=CC=CC2CC12 + hydrogen atom, [H] | 4.762
C-H: [CH]1C2C=CC=CC12 + hydrogen atom, [H] | 4.702
C-H: C1=C[C]2CC2C=C1 + hydrogen atom, [H] | 4.490

## C=CCC1C2C=CC=CC21

C-H: C=CCC1C2C=[C]C=CC21 + hydrogen atom, [H] | 4.851
C-H: [CH]=CCC1C2C=CC=CC21 + hydrogen atom, [H] | 4.832
C-H: C=CCC1C2[C]=CC=CC21 + hydrogen atom, [H] | 4.768
C-H: C=[C]CC1C2C=CC=CC21 + hydrogen atom, [H] | 4.671
C-H: C=CC[C]1C2C=CC=CC12 + hydrogen atom, [H] | 4.571
C-H: C=CCC1[C]2C=CC=CC21 + hydrogen atom, [H] | 4.458
C-C: vinyl radical, [CH]=C + [CH2]C1C2C=CC=CC12 | 4.207
C-C: allyl radical, [CH2]C=C + [CH]1C2C=CC=CC12 | 3.656
C-H: C=C[CH]C1C2C=CC=CC12 + hydrogen atom, [H] | 3.616